## Calculated geometry and vibrations (isolated molecules, Å, at the energy minimum)

### C=CO[C@H](/C=C\C(=O)O)B(O)O, C6H9BO5

Harmonic vibrations (cm^-1): 45, 51, 75, 86, 102, 148, 160, 169, 297, 325, 353, 359, 385, 519, 528, 589, 605, 630, 641, 699, 707, 746, 763, 829, 858, 870, 898, 938, 968, 1014, 1053, 1076, 1101, 1116, 1185, 1200, 1219, 1247, 1316, 1341, 1345, 1371, 1436, 1459, 1500, 1679, 1697, 1764, 3031, 3157, 3162, 3178, 3215, 3276, 3730, 3770, 3839
Zero-point energy: 417.6 kJ/mol
Entropy at 298.15 K (vibrations below 60 cm^-1 counted as 60): 468.4 J/(mol K)
Rotational constants (GHz): 1.188, 0.623, 0.447

21
C6H9BO5
C -2.5616 1.4442 -2.1510
C -1.8856 0.9854 -1.1033
O -1.3558 -0.2714 -1.0765
C -0.3677 -0.4886 -0.0588
C 0.8658 0.2863 -0.4015
C 1.8360 0.7322 0.4086
C 1.8348 0.5220 1.8599
O 1.1616 -0.2871 2.4662
O 2.6873 1.3446 2.4880
B -0.0883 -2.0743 -0.0102
O 0.6344 -2.6254 0.9837
O -0.5869 -2.8639 -0.9887
H -3.0013 2.4267 -2.1061
H -2.6930 0.8475 -3.0408
H -1.7383 1.5666 -0.1999
H -0.7620 -0.1729 0.9122
H 0.9595 0.5036 -1.4598
H 2.6590 1.3042 0.0078
H 2.6338 1.1317 3.4285
H 0.8862 -1.9645 1.6415
H -1.1180 -2.3469 -1.5999

### C=CO[C@H](/C=C/C(=O)O)C(C)=O, C8H10O4

Harmonic vibrations (cm^-1): 21, 59, 85, 93, 116, 124, 135, 179, 202, 247, 281, 305, 406, 459, 528, 547, 578, 614, 630, 687, 717, 727, 806, 856, 885, 940, 974, 993, 1006, 1014, 1043, 1062, 1108, 1164, 1232, 1251, 1274, 1298, 1310, 1342, 1360, 1397, 1399, 1452, 1469, 1481, 1679, 1705, 1778, 1803, 3039, 3051, 3125, 3170, 3179, 3182, 3205, 3215, 3273, 3773
Zero-point energy: 448.8 kJ/mol
Entropy at 298.15 K (vibrations below 60 cm^-1 counted as 60): 475.4 J/(mol K)
Rotational constants (GHz): 1.793, 0.469, 0.414

22
C8H10O4
C -2.4496 1.9685 -1.0268
C -2.5636 1.1564 0.0240
O -1.6896 0.1983 0.4334
C -0.5511 0.0079 -0.3869
C 0.0946 -1.2689 0.0694
C 1.3412 -1.6334 -0.2308
C 1.8578 -2.9267 0.2644
O 1.2536 -3.7155 0.9454
O 3.1272 -3.1322 -0.1410
C 0.4542 1.1587 -0.2775
C 0.5474 1.8608 1.0446
O 1.1605 1.4149 -1.2255
H -3.2459 2.6710 -1.2118
H -1.6103 1.9664 -1.7045
H -3.4133 1.1902 0.6894
H -0.8512 -0.0753 -1.4353
H -0.5219 -1.9225 0.6746
H 2.0007 -1.0224 -0.8310
H 3.3907 -3.9869 0.2225
H 1.4158 2.5112 1.0457
H 0.6098 1.1323 1.8524
H -0.3569 2.4474 1.2051

### C=CO[C@H](/C=C\C(=O)O)C(C)=O, C8H10O4

Harmonic vibrations (cm^-1): 28, 32, 76, 86, 117, 149, 161, 191, 230, 285, 309, 368, 385, 451, 514, 548, 590, 608, 632, 690, 711, 743, 819, 846, 856, 895, 957, 985, 991, 1002, 1057, 1064, 1095, 1175, 1212, 1235, 1244, 1314, 1321, 1344, 1359, 1396, 1447, 1454, 1470, 1479, 1679, 1700, 1788, 1795, 3052, 3054, 3128, 3169, 3174, 3179, 3211, 3213, 3274, 3775
Zero-point energy: 449.3 kJ/mol
Entropy at 298.15 K (vibrations below 60 cm^-1 counted as 60): 469.1 J/(mol K)
Rotational constants (GHz): 1.226, 0.716, 0.526

22
C8H10O4
C 0.5387 1.2690 -2.4169
C -0.5154 0.4548 -2.4586
O -1.0372 -0.2862 -1.4447
C -0.3881 -0.1672 -0.1870
C 0.8944 -0.9336 -0.1758
C 1.9008 -0.7851 0.6891
C 1.9202 0.2474 1.7410
O 1.1230 1.1429 1.8850
O 2.9874 0.0947 2.5496
C -1.3778 -0.6744 0.8789
C -2.8242 -0.3523 0.6322
O -0.9869 -1.2500 1.8632
H 1.1389 1.4303 -1.5356
H 0.8072 1.7948 -3.3189
H -1.0887 0.3025 -3.3613
H -0.2208 0.8861 0.0540
H 0.9605 -1.7138 -0.9243
H 2.7605 -1.4368 0.6433
H 2.9284 0.7974 3.2088
H -3.1883 -0.9347 -0.2125
H -2.9362 0.6982 0.3658
H -3.3963 -0.5841 1.5246

### C=CO[C@H](/C=C/C(=O)O)c1cccs1, C10H10O3S

Harmonic vibrations (cm^-1): 36, 43, 58, 69, 90, 130, 144, 180, 218, 225, 265, 318, 408, 454, 514, 542, 590, 601, 626, 653, 672, 699, 708, 716, 760, 781, 840, 847, 871, 886, 916, 954, 973, 988, 1006, 1025, 1056, 1070, 1101, 1157, 1218, 1236, 1249, 1270, 1309, 1331, 1341, 1361, 1393, 1407, 1446, 1480, 1579, 1680, 1715, 1804, 2996, 3180, 3182, 3203, 3206, 3212, 3226, 3254, 3276, 3774
Zero-point energy: 475.6 kJ/mol
Entropy at 298.15 K (vibrations below 60 cm^-1 counted as 60): 495.9 J/(mol K)
Rotational constants (GHz): 0.835, 0.412, 0.314

24
C10H10O3S
C -3.3474 0.2643 -0.4871
C -2.7389 -0.7850 -1.0378
O -1.4046 -0.9949 -1.2016
C -0.5273 0.0449 -0.7797
C 0.7703 -0.2269 -1.4851
C 1.9733 -0.1858 -0.9152
C 3.1792 -0.4425 -1.7304
O 3.2021 -0.6707 -2.9128
O 4.2971 -0.3938 -0.9755
C -0.4160 0.1206 0.7116
C -0.2891 1.2433 1.4810
C -0.1391 0.9478 2.8639
C -0.1597 -0.3955 3.1069
S -0.3552 -1.3033 1.6690
H -2.8269 1.0996 -0.0482
H -4.4251 0.2652 -0.4616
H -3.2901 -1.6237 -1.4367
H -0.9162 1.0049 -1.1423
H 0.6922 -0.4514 -2.5423
H 2.1119 0.0239 0.1357
H 5.0322 -0.5772 -1.5737
H -0.3046 2.2425 1.0699
H -0.0318 1.6930 3.6363
H -0.0863 -0.8993 4.0558

### C=CO[C@H](/C=C/C(=O)OC)C(C)(C)C, C11H18O3

Harmonic vibrations (cm^-1): 32, 50, 60, 84, 102, 108, 153, 160, 194, 213, 229, 241, 262, 263, 282, 298, 308, 344, 358, 390, 433, 493, 502, 598, 637, 707, 712, 774, 801, 837, 874, 914, 939, 954, 957, 966, 972, 989, 1006, 1016, 1045, 1057, 1063, 1114, 1186, 1205, 1227, 1230, 1238, 1268, 1288, 1311, 1340, 1346, 1362, 1386, 1402, 1404, 1431, 1447, 1478, 1485, 1494, 1496, 1497, 1508, 1508, 1516, 1529, 1679, 1712, 1778, 3000, 3028, 3031, 3038, 3065, 3101, 3105, 3110, 3116, 3126, 3130, 3146, 3174, 3179, 3179, 3203, 3215, 3274
Zero-point energy: 720.5 kJ/mol
Entropy at 298.15 K (vibrations below 60 cm^-1 counted as 60): 536.0 J/(mol K)
Rotational constants (GHz): 1.010, 0.380, 0.318

32
C11H18O3
C -2.3120 -2.2130 0.3284
C -2.5674 -1.0067 -0.1775
O -1.6938 -0.1133 -0.7072
C -0.3495 -0.5397 -0.8883
C 0.4346 -0.4746 0.3858
C 0.0245 0.1268 1.5018
C 0.9004 0.1433 2.6914
O 1.9960 -0.3572 2.7702
O 0.3149 0.8045 3.7048
C 1.0991 0.8677 4.8993
C 0.2581 0.3220 -2.0165
C 1.7027 -0.1143 -2.2560
C -0.5510 0.0857 -3.2902
C 0.2184 1.8017 -1.6457
H -1.3209 -2.6294 0.4116
H -3.1417 -2.7968 0.6924
H -3.5701 -0.6049 -0.2105
H -0.3576 -1.5782 -1.2417
H 1.4105 -0.9457 0.3900
H -0.9401 0.6066 1.5776
H 1.3098 -0.1334 5.2662
H 0.4982 1.4196 5.6127
H 2.0382 1.3802 4.7085
H 1.7667 -1.1880 -2.4432
H 2.3469 0.1273 -1.4115
H 2.0971 0.4001 -3.1323
H -0.5314 -0.9680 -3.5743
H -0.1272 0.6644 -4.1111
H -1.5883 0.3861 -3.1569
H 0.8013 1.9999 -0.7464
H -0.8043 2.1328 -1.4724
H 0.6381 2.3943 -2.4591

### C=CO[C@H](/C=C/C(=O)OC)C(F)(F)F, C8H9F3O3

Harmonic vibrations (cm^-1): 29, 53, 59, 78, 97, 105, 152, 156, 194, 217, 240, 263, 289, 303, 346, 395, 475, 536, 561, 585, 641, 687, 704, 741, 780, 846, 863, 915, 936, 968, 986, 1006, 1008, 1055, 1123, 1186, 1189, 1207, 1224, 1230, 1243, 1305, 1313, 1344, 1360, 1368, 1406, 1447, 1479, 1496, 1508, 1684, 1721, 1785, 3037, 3068, 3150, 3181, 3183, 3186, 3220, 3222, 3275
Zero-point energy: 439.1 kJ/mol
Entropy at 298.15 K (vibrations below 60 cm^-1 counted as 60): 509.1 J/(mol K)
Rotational constants (GHz): 1.024, 0.370, 0.307

23
C8H9F3O3
C -2.3364 -0.2950 1.8272
C -1.2653 -0.9509 2.2662
O 0.0412 -0.5729 2.1755
C 0.2989 0.7230 1.6994
C 0.3347 0.8297 0.2052
C 0.2096 -0.2156 -0.6080
C 0.2587 -0.0136 -2.0740
O 0.3671 1.0503 -2.6310
O 0.1658 -1.1868 -2.7167
C 0.2185 -1.0822 -4.1439
C 1.6441 1.1176 2.3000
F 2.6194 0.2979 1.9234
F 1.5940 1.1147 3.6297
F 1.9672 2.3545 1.9070
H -2.2897 0.6435 1.2979
H -3.3059 -0.7341 1.9964
H -1.3324 -1.9068 2.7630
H -0.4273 1.4318 2.1096
H 0.4756 1.8174 -0.2160
H 0.0711 -1.2204 -0.2388
H 1.1581 -0.6324 -4.4524
H -0.6043 -0.4721 -4.5065
H 0.1374 -2.0976 -4.5131